Reaction enthalpies from bond strengths, calculated (gas phase, 298.15 K, bond dissociation enthalpies in kcal/mol, ±0.4 kcal/mol):

NCC[SiH3] + CCl → CNCC[SiH3] + Cl
Broken: N-H in NCC[SiH3] 100.1, C-Cl in CCl 83.6
Formed: N-C in CNCC[SiH3] 82.1, H-Cl in Cl 103.0
ΔH = 183.7 - 185.1 = -1.4 kcal/mol